# Bond dissociation enthalpy by substituent (calculated, isolated molecules, 298.15 K, machine-learned potential, ±2 kJ/mol)

substituent: molecule; product; bond dissociation enthalpy (kJ/mol)
tert-butyl: CC(C)COc1cccc(C(C)(C)C)c1; CC(C)COc1c[c]cc(C(C)(C)C)c1 + [H]; 469
cyclopropyl: CC(C)COc1cccc(C2CC2)c1; CC(C)COc1c[c]cc(C2CC2)c1 + [H]; 469
amino: CC(C)COc1cccc(N)c1; CC(C)COc1c[c]cc(N)c1 + [H]; 470
bromo: CC(C)COc1cccc(Br)c1; CC(C)COc1c[c]cc(Br)c1 + [H]; 471
acetamido: CC(=O)Nc1cccc(OCC(C)C)c1; CC(=O)Nc1c[c]cc(OCC(C)C)c1 + [H]; 472
acetyl: CC(=O)c1cccc(OCC(C)C)c1; CC(=O)c1c[c]cc(OCC(C)C)c1 + [H]; 472
methoxycarbonyl: COC(=O)c1cccc(OCC(C)C)c1; COC(=O)c1c[c]cc(OCC(C)C)c1 + [H]; 472
nitro: CC(C)COc1cccc([N+](=O)[O-])c1; CC(C)COc1c[c]cc([N+](=O)[O-])c1 + [H]; 474

H: Clc1ccccc1; Clc1[c]cccc1 + [H]; 479
carboxy: O=C(O)c1cccc(Cl)c1; O=C(O)c1cc[c]c(Cl)c1 + [H]; 480
isopropyl: CC(C)c1cccc(Cl)c1; CC(C)c1cc[c]c(Cl)c1 + [H]; 480
methyl: Cc1cccc(Cl)c1; Cc1cc[c]c(Cl)c1 + [H]; 480
ethynyl: C#Cc1cccc(Cl)c1; C#Cc1cc[c]c(Cl)c1 + [H]; 480
fluoromethyl: FCc1cccc(Cl)c1; FCc1cc[c]c(Cl)c1 + [H]; 480
trifluoromethyl: FC(F)(F)c1cccc(Cl)c1; FC(F)(F)c1cc[c]c(Cl)c1 + [H]; 481
dimethylamino: CN(C)c1cccc(Cl)c1; CN(C)c1cc[c]c(Cl)c1 + [H]; 484

methyl: CN1CCN([N+](=O)[O-])CC1; CN1[CH]CN([N+](=O)[O-])CC1 + [H]; 390
cyclopropyl: O=[N+]([O-])N1CCN(C2CC2)CC1; O=[N+]([O-])N1C[CH]N(C2CC2)CC1 + [H]; 392
hydroxymethyl: O=[N+]([O-])N1CCN(CO)CC1; O=[N+]([O-])N1C[CH]N(CO)CC1 + [H]; 392
methylthio: CSN1CCN([N+](=O)[O-])CC1; CSN1[CH]CN([N+](=O)[O-])CC1 + [H]; 393
amino: NN1CCN([N+](=O)[O-])CC1; NN1[CH]CN([N+](=O)[O-])CC1 + [H]; 393
methoxycarbonyl: COC(=O)N1CCN([N+](=O)[O-])CC1; COC(=O)N1[CH]CN([N+](=O)[O-])CC1 + [H]; 395
ethynyl: C#CN1CCN([N+](=O)[O-])CC1; C#CN1[CH]CN([N+](=O)[O-])CC1 + [H]; 396
methoxy: CON1CCN([N+](=O)[O-])CC1; CON1[CH]CN([N+](=O)[O-])CC1 + [H]; 403